A distorted molecule, calculated positions (Å), relaxed positions (Å), forces (eV/Å, ±0.009) and work on the way back, half of force times distance (eV). Atoms in the order of the SMILES, hydrogens last

# C[S@@](=O)CC(O)(O)c1ccc(C#N)cc1

{"atoms": ["C", "S", "O", "C", "C", "O", "O", "C", "C", "C", "C", "C", "N", "C", "C", "H", "H", "H", "H", "H", "H", "H", "H", "H", "H", "H"],
 "positions": [[-1.723, -2.844, 2.575], [-1.64, -1.056, 2.647], [-0.6, -0.731, 3.67], [-0.826, -0.841, 1.044], [-0.316, 0.546, 0.866], [0.816, 0.731, 1.873], [-1.286, 1.446, 1.212], [0.357, 0.78, -0.434], [-0.505, 1.083, -1.488], [-0.013, 1.247, -2.773], [1.356, 1.108, -3.01], [1.87, 1.279, -4.338], [2.281, 1.414, -5.413], [2.223, 0.808, -1.96], [1.721, 0.642, -0.676], [-2.168, -3.177, 3.509], [-2.352, -3.141, 1.737], [-0.715, -3.241, 2.476], [-0.037, -1.585, 0.945], [-1.58, -0.978, 0.27], [0.509, 0.356, 2.721], [-0.9, 2.317, 1.346], [-1.561, 1.204, -1.292], [-0.677, 1.486, -3.592], [3.281, 0.71, -2.153], [2.383, 0.417, 0.146]],
 "relaxed_positions": [[-1.723, -2.844, 2.575], [-1.64, -1.056, 2.647], [-0.6, -0.731, 3.67], [-0.826, -0.841, 1.044], [-0.212, 0.562, 0.957], [0.816, 0.731, 1.873], [-1.286, 1.446, 1.212], [0.357, 0.78, -0.434], [-0.505, 1.083, -1.488], [-0.013, 1.247, -2.773], [1.356, 1.108, -3.01], [1.87, 1.279, -4.338], [2.281, 1.414, -5.413], [2.223, 0.808, -1.96], [1.721, 0.642, -0.676], [-2.168, -3.177, 3.509], [-2.352, -3.141, 1.737], [-0.715, -3.241, 2.476], [-0.037, -1.585, 0.945], [-1.58, -0.978, 0.27], [0.509, 0.356, 2.721], [-0.9, 2.317, 1.346], [-1.561, 1.204, -1.292], [-0.677, 1.486, -3.592], [3.281, 0.71, -2.153], [2.383, 0.417, 0.146]],
 "forces": [[0.019, -0.009, -0.045], [0.108, 0.149, 0.183], [-0.192, -0.109, 0.004], [-0.874, -0.574, -0.553], [3.878, 0.836, 3.723], [-1.081, -0.212, -1.271], [-1.284, 0.196, -0.378], [-0.654, 0.04, -1.127], [0.201, 0.074, -0.366], [-0.068, 0.06, -0.057], [-0.012, 0.001, -0.008], [-0.003, -0.002, -0.026], [-0.002, -0.002, 0.019], [-0.1, 0.037, 0.052], [0.082, -0.069, 0.245], [0.01, 0.033, -0.018], [-0.001, -0.009, -0.008], [-0.004, -0.003, 0.004], [0.069, 0.183, -0.052], [-0.199, -0.426, 0.019], [-0.117, 0.031, -0.247], [0.242, -0.197, -0.082], [-0.004, -0.007, -0.019], [0.015, -0.005, -0.002], [0.009, -0.005, 0.014], [-0.04, -0.009, -0.006]],
 "work": [[0.0], [0.0], [0.0], [0.0], [0.378], [0.0], [0.0], [0.0], [0.0], [0.0], [0.0], [0.0], [0.0], [0.0], [0.0], [0.0], [0.0], [0.0], [0.0], [0.0], [0.0], [0.0], [0.0], [0.0], [0.0], [0.0]]}

Sum of the work: 0.378 eV. Energy above the relaxed shape: 0.406 eV